Calculated reaction thermochemistry (gas phase, 298.15 K, ±0.8 kcal/mol):

reaction	type	heat of reaction (kcal/mol)	ΔG (kcal/mol)
CC(=O)OCC(N)CF + ClCl (chlorine) ⇌ CC(=O)OCC(N)C(F)Cl + Cl (hydrogen chloride)	chlorination of a saturated carbon	-31.4	-30.6
CC(=O)OCC(N)CF + C (methane) ⇌ CC(=O)OCCN + CCF	exchange of groups with methane	4.8	2.2
CC(=O)C12CNCCC1CSO2 + CO (methanol) ⇌ COC(C)(O)C12CNCCC1CSO2	addition of methanol to the carbonyl group	-6.0	8.3
CC(=O)C12CNCCC1CSO2 + C (methane) ⇌ CC12CNCCC1CSO2 + CC=O (acetaldehyde)	exchange of groups with methane	8.5	6.5
C=C(C)C(CO)CCC#N + Br (hydrogen bromide) ⇌ CC(CBr)C(CO)CCC#N	addition of hydrogen bromide to the C=C bond	-12.5	-0.9
C=C(C)C(CO)CCC#N + Cl (hydrogen chloride) ⇌ CC(C)(Cl)C(CO)CCC#N	addition of hydrogen chloride to the C=C bond	-14.8	-2.8
C=C(C)c1cccc(CCl)c1 + O[N+](=O)[O-] (nitric acid) ⇌ C=C(C)c1ccc([N+](=O)[O-])c(CCl)c1 + O (water)	nitration of the aromatic ring with nitric acid	-27.2	-25.5
C=C(C)c1cccc(CCl)c1 + O[N+](=O)[O-] (nitric acid) ⇌ C=C(C)c1cc(CCl)cc([N+](=O)[O-])c1 + O (water)	nitration of the aromatic ring with nitric acid	-30.1	-28.6
O=C(OCO)OCc1ccc([N+](=O)[O-])cc1 + ClCl (chlorine) ⇌ O=C(OCO)OC(Cl)c1ccc([N+](=O)[O-])cc1 + Cl (hydrogen chloride)	chlorination of a saturated carbon	-28.9	-28.3
O=C(OCO)OCc1ccc([N+](=O)[O-])cc1 ⇌ O=COC(=O)OCc1ccc([N+](=O)[O-])cc1 + [H][H] (hydrogen)	loss of hydrogen from the alcohol	14.3	5.2
NC(C(=O)NCC(=O)O)c1ccccc1 + ClCl (chlorine) ⇌ NC(C(=O)NCC(=O)O)c1ccccc1Cl + Cl (hydrogen chloride)	chlorination of the aromatic ring	-29.4	-28.5
NC(C(=O)NCC(=O)O)c1ccccc1 + ClCl (chlorine) ⇌ NC(Cl)(C(=O)NCC(=O)O)c1ccccc1 + Cl (hydrogen chloride)	chlorination of a saturated carbon	-32.4	-31.6
CSc1cc(Br)c(C(C)(C)C)o1 + Cl (hydrogen chloride) ⇌ CSc1cc(Cl)c(C(C)(C)C)o1 + Br (hydrogen bromide)	exchange of bromine for chlorine	1.7	1.6
CSc1cc(Br)c(C(C)(C)C)o1 + ClCl (chlorine) ⇌ CSc1oc(C(C)(C)C)c(Br)c1Cl + Cl (hydrogen chloride)	chlorination of the aromatic ring	-26.1	-25.6
COc1ccc(CP(C)(C)=O)cc1 + ClCl (chlorine) ⇌ COc1ccc(CP(C)(C)=O)c(Cl)c1 + Cl (hydrogen chloride)	chlorination of the aromatic ring	-30.2	-29.4
COc1ccc(CP(C)(C)=O)cc1 + C (methane) ⇌ COc1ccc(C)cc1 + CP(C)(C)=O (trimethylphosphine oxide)	exchange of groups with methane	3.1	0.6